Conformers, computed (isolated molecules, atoms numbered as in the SMILES, hydrogens last, from a machine-learned potential, ±0.004 eV)

**NCO/N=C(/C=N/[C@]12CCC[C@@H]1CCCO2)[C@@H]1COCSC1**

conformer: shape | energy above the lowest (eV)
1: H23-N1-C2-O3 -58°; N1-C2-O3-N4 -70°; C2-O3-N4-C5 179°; N4-C5-C6-N7 180°; C6-N7-C8-C9 -98°; N7 on C8 axial; C9 on C8 equatorial; C11 on C12 equatorial; C5 on C17 equatorial | 0.000
2: H23-N1-C2-O3 61°; N1-C2-O3-N4 179°; C2-O3-N4-C5 -179°; N4-C5-C6-N7 178°; C6-N7-C8-C9 -102°; N7 on C8 axial; C9 on C8 equatorial; C11 on C12 equatorial; C5 on C17 equatorial | 0.050

**NCO/N=C(\C=N/[C@]12CCC[C@H]1CCCO2)[C@H]1COCSC1**

1: H23-N1-C2-O3 -60°; N1-C2-O3-N4 179°; C2-O3-N4-C5 -180°; N4-C5-C6-N7 -78°; C6-N7-C8-C9 -139°; N7 on C8 equatorial; C9 on C8 axial; C11 on C12 equatorial; C5 on C17 equatorial | 0.000
2: H23-N1-C2-O3 115°; N1-C2-O3-N4 72°; C2-O3-N4-C5 -166°; N4-C5-C6-N7 -127°; C6-N7-C8-C9 -112°; N7 on C8 equatorial; C9 on C8 axial; C11 on C12 equatorial; C5 on C17 equatorial | 0.089

**NC(=O)[C@H]1C[C@H]1/C=C\C1CCC1**

1: H13-N1-C2-O3 -9°; N1-C2-C4-C5 165°; C5-C6-C7-C8 -148°; C7-C8-C9-C10 125° | 0.000
2: H13-N1-C2-O3 13°; N1-C2-C4-C5 -28°; C5-C6-C7-C8 133°; C7-C8-C9-C10 -123° | 0.085
3: H13-N1-C2-O3 13°; N1-C2-C4-C5 -30°; C5-C6-C7-C8 132°; C7-C8-C9-C10 -129° | 0.147
4: H13-N1-C2-O3 -166°; N1-C2-C4-C5 10°; C5-C6-C7-C8 148°; C7-C8-C9-C10 -131° | 0.181

**NC(=O)[C@H]1C[C@@H]1/C=C/C1CCC1**

1: H13-N1-C2-O3 -7°; N1-C2-C4-C5 151°; C5-C6-C7-C8 150°; C7-C8-C9-C10 -128° | 0.000
2: H13-N1-C2-O3 171°; N1-C2-C4-C5 150°; C5-C6-C7-C8 21°; C7-C8-C9-C10 -129° | 0.036
3: H13-N1-C2-O3 -6°; N1-C2-C4-C5 148°; C5-C6-C7-C8 20°; C7-C8-C9-C10 -11° | 0.056

**C=C[C@H](O)OC/C=C/c1ccc(N)cc1**

1: C1-C2-C3-O4 127°; C2-C3-O4-H20 -55°; C2-C3-O5-C6 -169°; C3-O5-C6-C7 71°; O5-C6-C7-C8 -120° | 0.000
2: C1-C2-C3-O4 128°; C2-C3-O4-H20 -54°; C2-C3-O5-C6 -168°; C3-O5-C6-C7 -171°; O5-C6-C7-C8 -121° | 0.038
3: C1-C2-C3-O4 -15°; C2-C3-O4-H20 -55°; C2-C3-O5-C6 -168°; C3-O5-C6-C7 -172°; O5-C6-C7-C8 -120° | 0.040
4: C1-C2-C3-O4 -15°; C2-C3-O4-H20 -55°; C2-C3-O5-C6 -169°; C3-O5-C6-C7 -175°; O5-C6-C7-C8 0° | 0.041
5: C1-C2-C3-O4 -106°; C2-C3-O4-H20 -55°; C2-C3-O5-C6 -170°; C3-O5-C6-C7 177°; O5-C6-C7-C8 124° | 0.069

**O=C(O)/C(Cc1ccc(F)cc1)=N\O**

1: O1-C2-O3-H15 174°; O1-C2-C4-C5 15°; C2-C4-C5-C6 74°; C4-C5-C6-C7 -98°; C4-N13-O14-H22 -177°; hydrogen bond O3-H···O14 1.74 Å | 0.000
2: O1-C2-O3-H15 1°; O1-C2-C4-C5 55°; C2-C4-C5-C6 62°; C4-C5-C6-C7 -106°; C4-N13-O14-H22 178° | 0.070